Geometry and vibrations, computed (isolated molecules, Å, at the energy minimum):

CC(=O)Nc1cc(C(=O)O[C@H]2C[C@]2(C)F)cc2cnccc12, C16H15FN2O3

37
CC(=O)Nc1cc(C(=O)O[C@H]2C[C@]2(C)F)cc2cnccc12
C -0.3565 -2.8174 -1.1179
H 1.0253 4.3618 0.1317
H 0.6636 -3.9719 1.9253
C 1.7452 -0.5326 4.1616
N -0.4440 -5.2311 -0.9871
C 1.0807 -0.2473 2.8365
C 0.0207 -5.1276 0.2847
C -1.7954 3.8218 -1.8475
C 0.3158 -3.9398 0.9022
H -0.9862 -1.7280 -2.8876
H -0.1830 3.1467 -3.2334
O -1.1044 0.7614 -3.2540
H 0.1500 -6.0628 0.8118
H -2.2927 4.3492 -2.6466
C -0.5187 3.1036 -2.2091
O 0.7258 0.8675 2.5129
C -0.6000 0.7788 -2.1615
C 0.1410 -2.7220 0.2029
C -0.0597 4.3251 0.0520
C -0.6217 -4.1089 -1.6418
H 1.4420 0.2305 4.8699
H 1.2690 -2.2199 2.4327
C -0.3209 -0.4287 -1.3382
H -2.4284 3.3653 -1.1011
C -0.5919 -1.6571 -1.8835
H -0.9995 -4.1872 -2.6554
C -0.4670 4.3330 -1.3837
H -0.4086 3.4199 0.5430
F -0.0006 5.4407 -2.0514
H 1.4937 -1.5175 4.5512
N 0.9464 -1.3572 2.0357
C 0.4259 -1.4272 0.7361
C 0.1975 -0.3069 -0.0291
H 2.8260 -0.4773 4.0342
H -0.4821 5.1897 0.5604
O -0.2137 1.9070 -1.5329
H 0.4064 0.6662 0.3770

Harmonic vibrations (cm^-1): 17, 29, 36, 45, 46, 54, 69, 96, 113, 156, 169, 204, 208, 214, 248, 267, 292, 297, 326, 370, 392, 409, 428, 456, 489, 496, 510, 523, 539, 561, 579, 615, 628, 650, 685, 717, 774, 784, 792, 801, 821, 884, 887, 912, 917, 940, 944, 956, 958, 970, 975, 989, 1014, 1024, 1055, 1058, 1074, 1098, 1116, 1127, 1141, 1170, 1201, 1236, 1251, 1260, 1275, 1279, 1315, 1341, 1383, 1395, 1405, 1411, 1435, 1438, 1460, 1463, 1478, 1490, 1491, 1498, 1518, 1527, 1575, 1618, 1636, 1676, 1766, 1788, 3053, 3054, 3127, 3133, 3148, 3151, 3155, 3170, 3180, 3198, 3201, 3208, 3252, 3274, 3662
Zero-point energy: 752 kJ/mol
Entropy at 298.15 K (vibrations below 60 cm^-1 counted as 60): 621.6 J/(mol K)
Rotational constants (GHz): 0.424, 0.163, 0.120

CC(=O)Nc1cc(C(C)=O)c(CN)c(S(N)(=O)=O)c1, C11H15N3O4S

34
CC(=O)Nc1cc(C(C)=O)c(CN)c(S(N)(=O)=O)c1
C 3.3282 0.2119 1.9887
N -3.1209 1.1736 -1.5613
C -0.4352 -0.8038 -1.0104
N -2.3310 2.9758 0.6462
H 1.5786 -1.5343 -1.0997
H 5.2321 -0.4275 1.1647
H -3.0651 -0.9392 -1.2435
C 0.4162 0.6034 1.2425
H 5.3113 0.4961 2.6816
N 2.6543 -0.3844 0.9458
H -2.6650 1.0432 -2.4573
S -1.9476 1.8107 1.7124
C -0.0975 -2.7694 -2.6530
H -1.5537 3.6074 0.5094
C 0.8767 -0.9147 -0.5559
H 0.7279 1.1729 2.1020
C -0.9010 0.6782 0.8016
O 2.8223 1.0151 2.7409
H 3.1891 -1.0197 0.3803
O -1.1456 2.4152 2.7229
H -4.1162 1.2098 -1.7452
C -1.3776 -0.0290 -0.3132
O -1.5693 -0.9597 -3.0784
C 1.3160 -0.2203 0.5669
O -3.1482 1.1173 2.0469
H -0.0574 -3.4397 -1.7965
H 0.9265 -2.5735 -2.9737
C -2.8314 -0.0064 -0.7316
H -3.4473 0.0515 0.1601
C 4.7572 -0.2545 2.1290
H -0.6312 -3.2328 -3.4766
H -2.6874 2.5830 -0.2339
C -0.7817 -1.4703 -2.3059
H 4.7739 -1.1860 2.6942

Harmonic vibrations (cm^-1): 16, 32, 45, 57, 69, 78, 101, 131, 144, 153, 162, 201, 227, 238, 266, 291, 298, 315, 347, 358, 368, 404, 434, 462, 487, 495, 510, 518, 542, 557, 595, 607, 623, 635, 647, 680, 758, 789, 808, 832, 882, 908, 920, 938, 964, 983, 991, 1028, 1036, 1047, 1055, 1058, 1104, 1163, 1177, 1209, 1225, 1234, 1252, 1264, 1310, 1325, 1352, 1394, 1401, 1410, 1424, 1439, 1477, 1478, 1487, 1496, 1501, 1536, 1556, 1620, 1635, 1646, 1656, 1740, 1778, 3048, 3053, 3065, 3122, 3126, 3146, 3165, 3173, 3176, 3253, 3265, 3486, 3568, 3590, 3635
Zero-point energy: 701 kJ/mol
Entropy at 298.15 K (vibrations below 60 cm^-1 counted as 60): 600.7 J/(mol K)
Rotational constants (GHz): 0.391, 0.289, 0.176